# Vibrations (calculated, gas phase, harmonic)

## CC(=O)CCSCc1ccc(N)cc1, C11H15NOS

Vibrational wavenumbers, cm⁻¹: 52, 60, 64, 96, 105, 125, 160, 170, 218, 271, 275, 292, 319, 343, 398, 416, 432, 461, 495, 524, 588, 638, 645, 669, 703, 748, 759, 799, 825, 834, 851, 854, 880, 934, 962, 979, 985, 1034, 1042, 1070, 1092, 1144, 1180, 1197, 1203, 1217, 1222, 1248, 1272, 1304, 1322, 1340, 1357, 1378, 1403, 1448, 1450, 1458, 1469, 1472, 1481, 1556, 1631, 1656, 1673, 1770, 3015, 3037, 3042, 3064, 3087, 3100, 3109, 3119, 3162, 3168, 3168, 3185, 3190, 3564, 3666
Zero-point energy: 632.2 kJ/mol
Entropy at 298.15 K (vibrations below 60 cm^-1 counted as 60): 504.8 J/(mol K)
Rotational constants (GHz): 0.972, 0.449, 0.377

## CC(=O)CCSCc1ccc([N+](=O)[O-])cc1, C11H13NO3S

Vibrational wavenumbers, cm⁻¹: 25, 38, 42, 52, 60, 87, 114, 133, 141, 194, 236, 276, 308, 319, 359, 396, 419, 427, 471, 503, 529, 593, 634, 640, 666, 702, 728, 751, 778, 816, 842, 853, 873, 874, 892, 941, 981, 988, 1002, 1031, 1036, 1073, 1118, 1133, 1172, 1188, 1198, 1211, 1233, 1247, 1278, 1321, 1336, 1350, 1386, 1387, 1412, 1446, 1453, 1460, 1473, 1475, 1486, 1534, 1582, 1648, 1654, 1772, 3013, 3043, 3070, 3070, 3081, 3114, 3126, 3146, 3165, 3187, 3200, 3233, 3234
Zero-point energy: 594.9 kJ/mol
Entropy at 298.15 K (vibrations below 60 cm^-1 counted as 60): 542.0 J/(mol K)
Rotational constants (GHz): 1.019, 0.215, 0.194

## CC(=O)CSCC(C)(C)C, C8H16OS

Vibrational wavenumbers, cm⁻¹: 36, 60, 70, 117, 127, 162, 212, 232, 251, 281, 311, 320, 344, 381, 392, 402, 467, 512, 562, 715, 735, 784, 810, 842, 905, 933, 955, 956, 963, 1004, 1037, 1050, 1058, 1150, 1184, 1228, 1237, 1280, 1290, 1319, 1324, 1396, 1399, 1401, 1425, 1457, 1462, 1475, 1486, 1489, 1493, 1497, 1512, 1514, 1528, 1761, 3023, 3023, 3028, 3044, 3045, 3072, 3098, 3100, 3102, 3104, 3106, 3107, 3111, 3120, 3148, 3166
Zero-point energy: 596.3 kJ/mol
Entropy at 298.15 K (vibrations below 60 cm^-1 counted as 60): 467.6 J/(mol K)
Rotational constants (GHz): 2.018, 0.634, 0.571

## CC(=O)CSCC(C)C, C7H14OS

Vibrational wavenumbers, cm⁻¹: 30, 40, 64, 117, 141, 153, 218, 234, 245, 296, 344, 382, 411, 426, 513, 564, 718, 759, 807, 816, 860, 904, 936, 969, 978, 1002, 1038, 1114, 1140, 1160, 1203, 1232, 1253, 1280, 1292, 1369, 1377, 1395, 1405, 1421, 1459, 1462, 1476, 1488, 1495, 1498, 1510, 1517, 1762, 3026, 3028, 3037, 3044, 3050, 3070, 3097, 3098, 3106, 3116, 3118, 3119, 3137, 3166
Zero-point energy: 523.3 kJ/mol
Entropy at 298.15 K (vibrations below 60 cm^-1 counted as 60): 448.0 J/(mol K)
Rotational constants (GHz): 2.136, 0.845, 0.702

## CC(=O)CSCC(N)=O, C5H9NO2S

Vibrational wavenumbers, cm⁻¹: 68, 75, 86, 97, 146, 162, 212, 283, 357, 420, 458, 472, 538, 572, 583, 683, 753, 798, 810, 840, 884, 926, 983, 1036, 1107, 1175, 1180, 1212, 1254, 1312, 1390, 1396, 1426, 1465, 1474, 1487, 1643, 1759, 1786, 3043, 3048, 3076, 3104, 3118, 3144, 3164, 3574, 3692
Zero-point energy: 372.5 kJ/mol
Entropy at 298.15 K (vibrations below 60 cm^-1 counted as 60): 425.2 J/(mol K)
Rotational constants (GHz): 1.677, 1.301, 0.982

## CC(=O)CSCCC#N, C6H9NOS

Vibrational wavenumbers, cm⁻¹: 37, 59, 83, 121, 125, 160, 170, 249, 343, 371, 383, 492, 514, 567, 722, 748, 781, 811, 890, 946, 983, 1024, 1042, 1056, 1149, 1200, 1235, 1264, 1283, 1322, 1365, 1397, 1463, 1471, 1477, 1485, 1487, 1763, 2297, 3045, 3064, 3072, 3074, 3115, 3118, 3133, 3139, 3168
Zero-point energy: 372.4 kJ/mol
Entropy at 298.15 K (vibrations below 60 cm^-1 counted as 60): 432.5 J/(mol K)
Rotational constants (GHz): 2.291, 0.775, 0.642